Geometry (calculated, isolated molecules, Å, at the energy minimum):

8
C3H3NS
S 2.2633 0.9011 -0.5185
H -0.3485 0.1113 1.4327
H 1.2220 -1.1886 -0.1911
C 1.0774 -0.1125 -0.1293
N -2.1728 -1.0115 -0.8617
H -0.4102 1.3918 0.2177
C -0.2804 0.3219 0.3626
C -1.3507 -0.4135 -0.3123
SMILES: N#CCC=S

19
C5H10N2O2
H -1.2618 1.4244 -2.0947
H -1.1529 2.8806 -1.1148
H -1.6654 0.7804 0.3577
O -1.0481 -1.2867 -1.1290
H 1.2337 -2.6678 0.5187
H 0.1182 2.5328 -2.3235
C -0.6054 0.7766 0.6024
H 1.8059 -0.1730 1.0887
N 1.1569 -0.7457 1.6157
C 0.1884 1.3028 -0.5774
H -0.8892 -1.0254 1.7197
H 1.1360 -0.3967 2.5634
O 1.3768 1.0710 -0.6827
H 0.5433 -3.2285 -0.9885
N 0.5136 -2.6338 -0.1816
H -0.4523 1.4586 1.4428
C -0.2706 -1.5393 -0.2231
C -0.5643 2.1009 -1.5988
C -0.1628 -0.6314 1.0050
SMILES: CC(=O)C[C@H](N)C(N)=O